Bonds broken and formed, computed (isolated molecules, 298.15 K, bond dissociation enthalpies in kJ/mol, ±2 kJ/mol):

COC(=O)N1CCC(C=O)C1 + bromine (BrBr) -> COC(=O)N1CCC(Br)C1 + O=CBr: ΔH -41 kJ/mol
  broken: C-C in COC(=O)N1CCC(C=O)C1 343, Br-Br in bromine (BrBr) 192
  formed: C-Br in COC(=O)N1CCC(Br)C1 293, C-Br in O=CBr 283

COC(=O)N1CCC(Cl)C1 + chloromethane (CCl) -> methane (C) + COC(=O)N1CC(Cl)CC1Cl: ΔH -30 kJ/mol
  broken: H-C in COC(=O)N1CCC(Cl)C1 390, C-Cl in chloromethane (CCl) 350
  formed: H-C in methane (C) 438, C-Cl in COC(=O)N1CC(Cl)CC1Cl 332

COC(=O)N1CCC(S(C)(=O)=O)C1 + methane (C) -> dimethyl sulfone (CS(C)(=O)=O) + COC(=O)N1CCCC1: ΔH 16 kJ/mol
  broken: S-C in COC(=O)N1CCC(S(C)(=O)=O)C1 294, C-H in methane (C) 438
  formed: S-C in dimethyl sulfone (CS(C)(=O)=O) 302, C-H in COC(=O)N1CCCC1 414

COC(=O)N1CCC([N+](=O)[O-])C1 + hydrogen fluoride (F) -> O=[N+]([O-])C1CCN(F)C1 + methyl formate (COC=O): ΔH 262 kJ/mol
  broken: N-C in COC(=O)N1CCC([N+](=O)[O-])C1 398, F-H in hydrogen fluoride (F) 570
  formed: N-F in O=[N+]([O-])C1CCN(F)C1 290, C-H in methyl formate (COC=O) 416